Computed conformers of O[C@H](c1ccc2ncncc2c1)[C@@H]1COCS1 (gas phase, atoms numbered as in the SMILES, hydrogens last, from a machine-learned potential, ±0.004 eV)

conformer: shape, ΔE (eV)
1: H18-O1-C2-C3 171°; O1-C2-C3-C4 169°; O1-C2-C13-C14 63°, 0.000
2: H18-O1-C2-C3 168°; O1-C2-C3-C4 167°; O1-C2-C13-C14 53°, 0.011
3: H18-O1-C2-C3 -56°; O1-C2-C3-C4 -45°; O1-C2-C13-C14 -63°, 0.025
4: H18-O1-C2-C3 -55°; O1-C2-C3-C4 -44°; O1-C2-C13-C14 -58°, 0.063
5: H18-O1-C2-C3 -146°; O1-C2-C3-C4 -39°; O1-C2-C13-C14 -60°, 0.110